**Bond strengths of CC(=O)CCC(C)C (computed, isolated molecules, 298.15 K, ±1.9 kJ/mol)**

bond	radicals formed	bond dissociation enthalpy (kJ/mol)
C-C	methyl radical, [CH3] + CC(C)CC[C]=O	353
C-C	acetyl radical, C[C]=O + [CH2]CC(C)C	350
C-C	[CH2]C(C)=O + [CH2]C(C)C	350
C-C	[CH2]CC(C)=O + isopropyl radical, C[CH]C	365
C-C	C[CH]CCC(C)=O + methyl radical, [CH3]	369
C-H	[CH2]C(=O)CCC(C)C + hydrogen atom, [H]	403
C-H	CC(=O)[CH]CC(C)C + hydrogen atom, [H]	381
C-H	CC(=O)C[CH]C(C)C + hydrogen atom, [H]	415
C-H	C[C](C)CCC(C)=O + hydrogen atom, [H]	405
C-H	[CH2]C(C)CCC(C)=O + hydrogen atom, [H]	425